## Bracelet cut from silicon, H16Si12, heated, 1.5 ps at each temperature, calculated

temperature (K),bonds left from before heating,pieces,outcome
300,100%,1,holds its shape
700,100%,1,holds its shape
1100,100%,1,holds its shape
1600,100%,1,holds its shape
2200,100%,1,holds its shape